Reaction enthalpies from bond strengths, calculated (gas phase, 298.15 K, bond dissociation enthalpies in kJ/mol, machine-learned potential, ±2 kJ/mol)

CC(=O)NC1CC([N+](=O)[O-])C(=O)O1 + CCl -> C[N+](=O)[O-] + CC(=O)NC1CC(Cl)C(=O)O1: ΔH -2.8 kJ/mol
  broken: N-C in CC(=O)NC1CC([N+](=O)[O-])C(=O)O1 218.4, C-Cl in CCl 349.7
  formed: N-C in C[N+](=O)[O-] 253.2, C-Cl in CC(=O)NC1CC(Cl)C(=O)O1 317.7

CC(=O)OC1CC(C#N)OC1=O + O -> CC(=O)O + N#CC1CC(O)C(=O)O1: ΔH 2.9 kJ/mol
  broken: C-O in CC(=O)OC1CC(C#N)OC1=O 421.0, O-H in O 496.4
  formed: C-O in CC(=O)O 457.5, O-H in N#CC1CC(O)C(=O)O1 457.0